**Conformers (computed, isolated molecules, atoms numbered as in the SMILES, hydrogens last, ±0.004 eV)**

CN[C@H]1CCCN(C(C)=O)[C@H]1B(O)O

| conformer | shape | ΔE (eV) |
| --- | --- | --- |
| 1 | C1-N2-C3-C4 56°; C6-N7-C8-C9 -4°; N7-C11-B12-O13 113°; C11-B12-O13-H30 -20°; C11-B12-O14-H31 -175°; hydrogen bond O13-H···N2 1.97 Å | 0.000 |
| 2 | C1-N2-C3-C4 62°; C6-N7-C8-C9 171°; N7-C11-B12-O13 151°; C11-B12-O13-H30 -2°; C11-B12-O14-H31 -178°; hydrogen bond O13-H···N2 1.87 Å | 0.065 |

N=C(CCCl)c1ccc(Cl)cc1

| conformer | shape | ΔE (eV) |
| --- | --- | --- |
| 1 | N1-C2-C3-C4 8°; C2-C3-C4-Cl5 180°; N1-C2-C6-C7 -26° | 0.000 |
| 2 | N1-C2-C3-C4 -111°; C2-C3-C4-Cl5 65°; N1-C2-C6-C7 -164° | 0.022 |
| 3 | N1-C2-C3-C4 -53°; C2-C3-C4-Cl5 -69°; N1-C2-C6-C7 140° | 0.023 |
| 4 | N1-C2-C3-C4 126°; C2-C3-C4-Cl5 -58°; N1-C2-C6-C7 136° | 0.048 |
| 5 | N1-C2-C3-C4 -112°; C2-C3-C4-Cl5 -177°; N1-C2-C6-C7 -145° | 0.050 |

COC/C=C\[N+](=O)[O-]

| conformer | shape | ΔE (eV) |
| --- | --- | --- |
| 1 | C1-O2-C3-C4 -179°; O2-C3-C4-C5 177°; C4-C5-N6-O7 4° | 0.000 |
| 2 | C1-O2-C3-C4 -77°; O2-C3-C4-C5 174°; C4-C5-N6-O7 -173° | 0.053 |

Brc1ccc(/C=N/C2CCC2)c(/N=C/c2ccnnc2)c1

| conformer | shape | ΔE (eV) |
| --- | --- | --- |
| 1 | C4-C5-C6-N7 -5°; C6-N7-C8-C9 130°; C5-C12-N13-C14 -138°; N13-C14-C15-C16 1° | 0.000 |
| 2 | C4-C5-C6-N7 -3°; C6-N7-C8-C9 -126°; C5-C12-N13-C14 -141°; N13-C14-C15-C16 180° | 0.010 |
| 3 | C4-C5-C6-N7 -10°; C6-N7-C8-C9 -134°; C5-C12-N13-C14 -137°; N13-C14-C15-C16 -176° | 0.012 |
| 4 | C4-C5-C6-N7 -159°; C6-N7-C8-C9 126°; C5-C12-N13-C14 -67°; N13-C14-C15-C16 -178° | 0.097 |

CC(C)/C=C/[C@H](O)[S@](C)=O

| conformer | shape | ΔE (eV) |
| --- | --- | --- |
| 1 | C1-C2-C4-C5 116°; C4-C5-C6-O7 3°; C5-C6-O7-H21 -85°; C5-C6-S8-C9 -162°; hydrogen bond O7-H···O10 1.94 Å | 0.000 |
| 2 | C1-C2-C4-C5 -123°; C4-C5-C6-O7 4°; C5-C6-O7-H21 -85°; C5-C6-S8-C9 -162°; hydrogen bond O7-H···O10 1.95 Å | 0.005 |
| 3 | C1-C2-C4-C5 121°; C4-C5-C6-O7 -134°; C5-C6-O7-H21 -162°; C5-C6-S8-C9 -85°; hydrogen bond O7-H···O10 2.11 Å | 0.013 |
| 4 | C1-C2-C4-C5 -1°; C4-C5-C6-O7 -135°; C5-C6-O7-H21 -162°; C5-C6-S8-C9 -85°; hydrogen bond O7-H···O10 2.12 Å | 0.019 |
| 5 | C1-C2-C4-C5 118°; C4-C5-C6-O7 -126°; C5-C6-O7-H21 -84°; C5-C6-S8-C9 -166°; hydrogen bond O7-H···O10 1.98 Å | 0.021 |

CC(C)/C=C\[C@H](O)[S@@](C)=O

| conformer | shape | ΔE (eV) |
| --- | --- | --- |
| 1 | C1-C2-C4-C5 -115°; C4-C5-C6-O7 -162°; C5-C6-O7-H21 -161°; C5-C6-S8-C9 53°; hydrogen bond O7-H···O10 2.06 Å | 0.000 |
| 2 | C1-C2-C4-C5 129°; C4-C5-C6-O7 14°; C5-C6-O7-H21 -163°; C5-C6-S8-C9 58°; hydrogen bond O7-H···O10 2.01 Å | 0.071 |
| 3 | C1-C2-C4-C5 -107°; C4-C5-C6-O7 -162°; C5-C6-O7-H21 -161°; C5-C6-S8-C9 52°; hydrogen bond O7-H···O10 2.06 Å | 0.127 |